**Bond dissociation enthalpies, calculated (gas phase, 298.15 K, ±2 kJ/mol)**

**OB(O)c1cnoc1**

bond,radicals formed,bond dissociation enthalpy (kJ/mol)
B-O,[OH] + O[B]c1cnoc1,615.9
C-B,O[B]O + [c]1cnoc1,533.5
O-H,[O]B(O)c1cnoc1 + [H],479.1
C-H,OB(O)c1[c]noc1 + [H],489.6
C-H,OB(O)c1[c]onc1 + [H],495.2

**OB(O)c1coc(CCc2cc[nH]c2)c1**

bond,radicals formed,bond dissociation enthalpy (kJ/mol)
B-O,[OH] + O[B]c1coc(CCc2cc[nH]c2)c1,624.4
C-B,O[B]O + [c]1coc(CCc2cc[nH]c2)c1,532.2
C-C,OB(O)c1c[c]oc1 + [CH2]Cc1cc[nH]c1,475.4
C-C,[CH2]c1cc(B(O)O)co1 + [CH2]c1cc[nH]c1,269.2
C-C,[CH2]Cc1cc(B(O)O)co1 + [c]1cc[nH]c1,462.3
O-H,[O]B(O)c1coc(CCc2cc[nH]c2)c1 + [H],484.8
C-H,OB(O)c1[c]oc(CCc2cc[nH]c2)c1 + [H],500.0
C-H,OB(O)c1coc([CH]Cc2cc[nH]c2)c1 + [H],363.4
C-H,OB(O)c1coc(C[CH]c2cc[nH]c2)c1 + [H],377.7
C-H,OB(O)c1coc(CCc2[c]c[nH]c2)c1 + [H],498.1
C-H,OB(O)c1coc(CCc2c[c][nH]c2)c1 + [H],499.9
N-H,OB(O)c1coc(CCC2=C[N]C=C2)c1 + [H],392.0
C-H,OB(O)c1coc(CCc2[c][nH]cc2)c1 + [H],501.5
C-H,OB(O)c1[c]c(CCc2cc[nH]c2)oc1 + [H],497.3

**OB(O)c1cocn1**

bond,radicals formed,bond dissociation enthalpy (kJ/mol)
B-O,[OH] + O[B]c1cocn1,611.6
C-B,O[B]O + [c]1cocn1,513.0
O-H,[O]B(O)c1cocn1 + [H],474.6
C-H,OB(O)c1[c]ocn1 + [H],506.2
C-H,OB(O)c1co[c]n1 + [H],496.2

**OB(O)c1csc(S)c1**

bond,radicals formed,bond dissociation enthalpy (kJ/mol)
B-O,[OH] + O[B]c1csc(S)c1,620.1
C-B,O[B]O + Sc1c[c]cs1,509.7
C-S,OB(O)c1c[c]sc1 + [SH],384.5
O-H,[O]B(O)c1csc(S)c1 + [H],482.9
C-H,OB(O)c1[c]sc(S)c1 + [H],482.2
S-H,OB(O)c1csc([S])c1 + [H],312.7
C-H,OB(O)c1[c]c(S)sc1 + [H],479.8